## Calculated isomers (gas phase, 298.15 K)

### C10H17NO3Si (±1 kJ/mol)

isomer,enthalpy above the lowest of these (kJ/mol)
CC(=O)C[C@H]1C(=O)NC(=O)[C@H]1[Si](C)(C)C,7
CC(=O)C[C@H]1C(=O)NC(=O)[C@@H]1[Si](C)(C)C,0

### C6H9NO4 (±2 kJ/mol)

isomer,enthalpy above the lowest of these (kJ/mol)
C=CCOC(=O)NCC(=O)O,0
CC(=O)[C@H]1CO[C@H]([N+](=O)[O-])C1,315
CC(=O)C[C@H](O)/C=C/[N+](=O)[O-],348
O=C(CC1CC1)[C@H](O)[N+](=O)[O-],392

### C10H18O3 (±2 kJ/mol)

isomer,enthalpy above the lowest of these (kJ/mol)
C=C[C@H](OC)OC(=O)CC(C)(C)C,78
CC(=O)O[C@H]1CO[C@@H](C(C)(C)C)C1,0
CC(=O)CCOCOCC1CCC1,185

### C7H8BrCl (±0.8 kJ/mol)

isomer,enthalpy above the lowest of these (kJ/mol)
ClC/C=C/C=C\C=C\Br,8
ClC/C=C/C=C/C=C\Br,0
ClC/C=C/C=C/C=C/Br,2
ClC/C=C/C=C\C=C/Br,7

### C6H14O2S (±0.8 kJ/mol)

isomer,enthalpy above the lowest of these (kJ/mol)
CC[C@H](CO)C[S@@](C)=O,3
CC[C@H](CO)C[S@](C)=O,0

### C13H18N2OS (±1.1 kJ/mol)

isomer,enthalpy above the lowest of these (kJ/mol)
CC(=O)N[C@@H]1CC[C@@H](/C=C\c2ccsn2)CC1,5
CC(=O)N[C@@H]1CC[C@@H](/C=C/c2ccsn2)CC1,0
CC(=O)N[C@@H]1CC[C@H](/C=C/c2ccsn2)CC1,5
CC(=O)N[C@@H]1CC[C@H](/C=C\c2ccsn2)CC1,17

### C12H20S (±2 kJ/mol)

isomer,enthalpy above the lowest of these (kJ/mol)
C=C[C@]12CCC[C@@H]1CCS[C@@H](C)C2,0
C=C[C@H](S/C=C/C1CC1)C(C)(C)C,135

### C10H10FNO2 (±1 kJ/mol)

isomer,enthalpy above the lowest of these (kJ/mol)
N#CC[C@H](O)[C@@H](O)c1ccc(F)cc1,0
N#CC[C@H](O)[C@H](O)c1ccc(F)cc1,1